## Electron affinities of radicals, calculated (isolated molecules, 298.15 K, ±0.5 kcal/mol)

{"radical": "[O]C(=O)C(Br)C(=O)O", "anion": "O=C([O-])C(Br)C(=O)O", "electron_affinity_kcal_per_mol": 112.4}
{"radical": "O=C(O)[C](Br)C(=O)O", "anion": "O=C(O)[C-](Br)C(=O)O", "electron_affinity_kcal_per_mol": 80.2}